## Reaction energies (computed, gas phase, 298.15 K, ±0.8 kcal/mol)

reaction	type	heat of reaction (kcal/mol)	Gibbs energy of reaction (kcal/mol)
C=C(CC(C)(CC#N)N(N)c1cc(C(=O)OCBr)on1)SC + C = C#N + C=C(CC(C)(CC)N(N)c1cc(C(=O)OCBr)on1)SC	exchange of groups with methane	12.0	11.6
C=C(CC(C)(CC#N)N(N)c1cc(C(=O)OCBr)on1)SC + Cl = CSC(C)(Cl)CC(C)(CC#N)N(N)c1cc(C(=O)OCBr)on1	addition of hydrogen chloride to the C=C bond	-12.0	-0.2
C=Cc1ccnc(C(F)(F)F)n1 + ClCl = C=Cc1nc(C(F)(F)F)ncc1Cl + Cl	chlorination of the aromatic ring	-26.8	-26.3
C=Cc1ccnc(C(F)(F)F)n1 + O = OCCc1ccnc(C(F)(F)F)n1	addition of water to the C=C bond	-8.7	2.8
NCc1cc(S)nc(Cc2ccccc2)n1 + C = CN + Cc1cc(S)nc(Cc2ccccc2)n1	exchange of groups with methane	4.2	1.8
NCc1cc(S)nc(Cc2ccccc2)n1 + ClCl = NCc1nc(Cc2ccccc2)nc(S)c1Cl + Cl	chlorination of the aromatic ring	-27.8	-27.1
NN1CC(F)CC1=O + ClCl = NN1CC(F)C(Cl)C1=O + Cl	chlorination of a saturated carbon	-25.4	-25.0
NN1CC(F)CC1=O + ClCl = NN1CC(F)(Cl)CC1=O + Cl	chlorination of a saturated carbon	-29.8	-29.1